**Electron affinities of radicals (calculated, isolated molecules, 298.15 K, ±0.02 eV)**

| radical | anion | electron affinity (eV) |
| --- | --- | --- |
| CSc1cscc1[NH] | CSc1cscc1[NH-] | 1.582 |
| [CH2]C(=O)Nc1cscc1SC | [CH2-]C(=O)Nc1cscc1SC | 1.933 |
| CSc1cscc1[O] | CSc1cscc1[O-] | 2.236 |
| [CH2]C(=O)Oc1cscc1SC | [CH2-]C(=O)Oc1cscc1SC | 2.324 |
| CSc1cscc1[N]C(C)=O | CSc1cscc1[N-]C(C)=O | 2.791 |